Bond strengths (calculated, gas phase, 298.15 K, from a machine-learned potential, ±1.9 kJ/mol):

FCOc1ccn[nH]1

bond	radicals formed	bond dissociation enthalpy (kJ/mol)
C-O	[CH2]F + [O]c1ccn[nH]1	261
N-H	FCOC1=CC=N[N]1 + [H]	411
C-H	F[CH]Oc1ccn[nH]1 + [H]	424
C-O	[O]CF + [c]1ccn[nH]1	430
C-F	[F] + [CH2]Oc1ccn[nH]1	484
C-H	FCOc1c[c]n[nH]1 + [H]	489
C-H	FCOc1[c]cn[nH]1 + [H]	508

N#Cc1cc(Cc2ccccc2)n[nH]1

bond	radicals formed	bond dissociation enthalpy (kJ/mol)
C-H	N#Cc1cc([CH]c2ccccc2)n[nH]1 + [H]	351
C-C	[CH2]c1cc(C#N)[nH]n1 + [c]1ccccc1	391
C-C	N#Cc1c[c]n[nH]1 + [CH2]c1ccccc1	410
N-H	N#CC1=CC(Cc2ccccc2)=N[N]1 + [H]	439
C-H	N#Cc1cc(Cc2c[c]ccc2)n[nH]1 + [H]	471
C-H	N#Cc1cc(Cc2[c]cccc2)n[nH]1 + [H]	471
C-H	N#Cc1cc(Cc2cc[c]cc2)n[nH]1 + [H]	473
C-H	N#Cc1[c]c(Cc2ccccc2)n[nH]1 + [H]	510
C-C	[C]#N + [c]1cc(Cc2ccccc2)n[nH]1	578

OC1CCC(O)C1

bond	radicals formed	bond dissociation enthalpy (kJ/mol)
C-O	[OH] + OC1C[CH]CC1	396
C-H	O[C]1CCC(O)C1 + [H]	401
C-H	OC1[CH]CC(O)C1 + [H]	408
C-H	OC1[CH]C(O)CC1 + [H]	421
O-H	[O]C1CCC(O)C1 + [H]	440